## Calculated reaction enthalpies from bond strengths (isolated molecules, 298.15 K, bond dissociation enthalpies in kJ/mol, ±3 kJ/mol)

COC(Cl)(Cc1ccc(C#N)cc1)OC + CCl (chloromethane) → COC(C)(Cc1ccc(C#N)cc1)OC + ClCl (chlorine)
Broken: C-Cl in COC(Cl)(Cc1ccc(C#N)cc1)OC 355, C-Cl in CCl (chloromethane) 350
Formed: C-C in COC(C)(Cc1ccc(C#N)cc1)OC 370, Cl-Cl in ClCl (chlorine) 242
ΔH = 705 - 612 = 93 kJ/mol